Isomers of C10H17BrO4S, calculated (isolated molecules, 298.15 K, from a machine-learned potential, ±3 kJ/mol):

isomer	ΔH relative to the lowest isomer listed (kJ/mol)
CS(=O)(=O)[C@]12CC[C@H](Br)[C@H]1OC[C@@H]2CCO	0.0
C=C[C@]1(O[C@](C)(Br)S(C)(=O)=O)CCCCO1	90.4